Computed bond strengths of C#CCC(=C)C1CO1 (isolated molecules, 298.15 K, machine-learned potential, ±0.5 kcal/mol):

bond	radicals formed	bond dissociation enthalpy (kcal/mol)
C-H	C#C[CH]C(=C)C1CO1 + [H]	79.1
C-C	C#C[CH2] + C=[C]C1CO1	88.1
C-H	C#CCC(=C)[C]1CO1 + [H]	94.4
C-H	C#CCC(=C)C1[CH]O1 + [H]	104.3
C-C	C#CC[C]=C + [CH]1CO1	106.1
C-C	[C]#C + [CH2]C(=C)C1CO1	110.6
C-H	[CH]=C(CC#C)C1CO1 + [H]	112.9
C-H	[C]#CCC(=C)C1CO1 + [H]	133.4